Calculated conformers (isolated molecules, atoms numbered as in the SMILES, hydrogens last, from a machine-learned potential, ±0.004 eV)

COC/C(O)=C\CC#N

{"conformer": "1", "shape": "C1-O2-C3-C4 74°; O2-C3-C4-O5 39°; C3-C4-O5-H15 -14°; C4-C6-C7-C8 109°; hydrogen bond O5-H···O2 2.08 Å", "delta_e_ev": 0.000}
{"conformer": "2", "shape": "C1-O2-C3-C4 73°; O2-C3-C4-O5 39°; C3-C4-O5-H15 -13°; C4-C6-C7-C8 -108°; hydrogen bond O5-H···O2 2.09 Å", "delta_e_ev": 0.013}
{"conformer": "3", "shape": "C1-O2-C3-C4 -170°; O2-C3-C4-O5 37°; C3-C4-O5-H15 -20°; C4-C6-C7-C8 -98°; hydrogen bond O5-H···O2 2.00 Å", "delta_e_ev": 0.025}
{"conformer": "4", "shape": "C1-O2-C3-C4 -180°; O2-C3-C4-O5 10°; C3-C4-O5-H15 -6°; C4-C6-C7-C8 72°; hydrogen bond O5-H···O2 1.91 Å", "delta_e_ev": 0.036}
{"conformer": "5", "shape": "C1-O2-C3-C4 -67°; O2-C3-C4-O5 121°; C3-C4-O5-H15 176°; C4-C6-C7-C8 -120°", "delta_e_ev": 0.077}

Br[C@H]1CC[C@H](Br)CC1

{"conformer": "1", "shape": "Br1 on C2 axial; Br6 on C5 axial", "delta_e_ev": 0.000}
{"conformer": "2", "shape": "Br1 on C2 equatorial; Br6 on C5 equatorial", "delta_e_ev": 0.025}
{"conformer": "3", "shape": "differs in other angles", "delta_e_ev": 0.290}
{"conformer": "4", "shape": "differs in other angles", "delta_e_ev": 0.316}

FC(F)(F)c1ccc(C/N=C/CCl)cc1

{"conformer": "1", "shape": "F1-C2-C5-C6 -17°; C7-C8-C9-N10 -130°; C8-C9-N10-C11 123°; N10-C11-C12-Cl13 -125°", "delta_e_ev": 0.000}
{"conformer": "2", "shape": "F1-C2-C5-C6 -36°; C7-C8-C9-N10 55°; C8-C9-N10-C11 121°; N10-C11-C12-Cl13 -124°", "delta_e_ev": 0.001}
{"conformer": "3", "shape": "F1-C2-C5-C6 -116°; C7-C8-C9-N10 43°; C8-C9-N10-C11 120°; N10-C11-C12-Cl13 -128°", "delta_e_ev": 0.004}
{"conformer": "4", "shape": "F1-C2-C5-C6 65°; C7-C8-C9-N10 135°; C8-C9-N10-C11 -125°; N10-C11-C12-Cl13 -125°", "delta_e_ev": 0.007}

FC(F)(F)c1ccc(C/N=C\CCl)cc1

{"conformer": "1", "shape": "F1-C2-C5-C6 87°; C7-C8-C9-N10 38°; C8-C9-N10-C11 83°; N10-C11-C12-Cl13 105°", "delta_e_ev": 0.000}
{"conformer": "2", "shape": "F1-C2-C5-C6 108°; C7-C8-C9-N10 -16°; C8-C9-N10-C11 -159°; N10-C11-C12-Cl13 144°", "delta_e_ev": 0.001}
{"conformer": "3", "shape": "F1-C2-C5-C6 32°; C7-C8-C9-N10 38°; C8-C9-N10-C11 75°; N10-C11-C12-Cl13 -115°", "delta_e_ev": 0.015}

C=C[C@@H](O/C=C\S(C)(=O)=O)c1ccc(OC)cc1

{"conformer": "1", "shape": "C1-C2-C3-O4 -10°; C2-C3-O4-C5 -77°; C3-O4-C5-C6 162°; C5-C6-S7-C8 63°; C2-C3-C11-C12 126°", "delta_e_ev": 0.000}
{"conformer": "2", "shape": "C1-C2-C3-O4 -13°; C2-C3-O4-C5 -180°; C3-O4-C5-C6 -159°; C5-C6-S7-C8 -69°; C2-C3-C11-C12 102°", "delta_e_ev": 0.020}
{"conformer": "3", "shape": "C1-C2-C3-O4 6°; C2-C3-O4-C5 -169°; C3-O4-C5-C6 -178°; C5-C6-S7-C8 65°; C2-C3-C11-C12 124°", "delta_e_ev": 0.032}
{"conformer": "4", "shape": "C1-C2-C3-O4 123°; C2-C3-O4-C5 -59°; C3-O4-C5-C6 159°; C5-C6-S7-C8 66°; C2-C3-C11-C12 -76°", "delta_e_ev": 0.032}
{"conformer": "5", "shape": "C1-C2-C3-O4 113°; C2-C3-O4-C5 71°; C3-O4-C5-C6 159°; C5-C6-S7-C8 65°; C2-C3-C11-C12 21°", "delta_e_ev": 0.073}

C(=N/c1nc2c(c3c1CCN3)CCCC2)/[C@@H]1CCNC1

{"conformer": "1", "shape": "C1-N2-C3-N4 55°; N2-C1-C16-C17 -103°", "delta_e_ev": 0.000}
{"conformer": "2", "shape": "C1-N2-C3-N4 -51°; N2-C1-C16-C17 -142°", "delta_e_ev": 0.006}
{"conformer": "3", "shape": "C1-N2-C3-N4 -52°; N2-C1-C16-C17 -143°", "delta_e_ev": 0.017}
{"conformer": "4", "shape": "C1-N2-C3-N4 -55°; N2-C1-C16-C17 -140°", "delta_e_ev": 0.019}
{"conformer": "5", "shape": "C1-N2-C3-N4 63°; N2-C1-C16-C17 41°; hydrogen bond N19-H···N4 2.26 Å", "delta_e_ev": 0.048}